Conformers, calculated (gas phase, atoms numbered as in the SMILES, hydrogens last, machine-learned potential, ±0.004 eV)

**CC[C@@](N)(NC)C(=O)[C@@H](NN)S[C@H](Sc1nnns1)[Si](C)(C)C**

conformer: shape | relative energy (eV)
1: C1-C2-C3-N4 -61°; C2-C3-N4-H29 66°; C2-C3-N5-C6 56°; C2-C3-C7-O8 -30°; C3-C7-C9-N10 139° | 0.000
2: C1-C2-C3-N4 -65°; C2-C3-N4-H29 -179°; C2-C3-N5-C6 56°; C2-C3-C7-O8 -138°; C3-C7-C9-N10 138° | 0.024
3: C1-C2-C3-N4 -58°; C2-C3-N4-H29 71°; C2-C3-N5-C6 171°; C2-C3-C7-O8 -47°; C3-C7-C9-N10 157° | 0.141
4: C1-C2-C3-N4 -72°; C2-C3-N4-H29 175°; C2-C3-N5-C6 -101°; C2-C3-C7-O8 -126°; C3-C7-C9-N10 133°; hydrogen bond N5-H···O8 2.06 Å | 0.194
5: C1-C2-C3-N4 -173°; C2-C3-N4-H29 89°; C2-C3-N5-C6 -62°; C2-C3-C7-O8 -8°; C3-C7-C9-N10 121°; hydrogen bond N4-H···N16 2.28 Å | 0.257

**CC[C@@](N)(NC)C(=O)[C@H](NN)S[C@@H](Sc1nnns1)[Si](C)(C)C**

1: C1-C2-C3-N4 -56°; C2-C3-N4-H29 79°; C2-C3-N5-C6 177°; C2-C3-C7-O8 -81°; C3-C7-C9-N10 -119°; hydrogen bond N10-H···N16 2.24 Å | 0.000
2: C1-C2-C3-N4 73°; C2-C3-N4-H29 -48°; C2-C3-N5-C6 -63°; C2-C3-C7-O8 106°; C3-C7-C9-N10 -97° | 0.003
3: C1-C2-C3-N4 -32°; C2-C3-N4-H29 -160°; C2-C3-N5-C6 -56°; C2-C3-C7-O8 38°; C3-C7-C9-N10 -52°; hydrogen bond N10-H···N16 2.20 Å | 0.035
4: C1-C2-C3-N4 -38°; C2-C3-N4-H29 67°; C2-C3-N5-C6 -57°; C2-C3-C7-O8 169°; C3-C7-C9-N10 -151° | 0.117
5: C1-C2-C3-N4 -62°; C2-C3-N4-H29 77°; C2-C3-N5-C6 62°; C2-C3-C7-O8 -36°; C3-C7-C9-N10 -155°; hydrogen bond N5-H···N16 2.17 Å; hydrogen bond N11-H···O8 2.17 Å | 0.121

**CC[C@@](N)(NC)C(=O)[C@H](NN)S[C@H](Sc1nnns1)[Si](C)(C)C**

1: C1-C2-C3-N4 176°; C2-C3-N4-H29 158°; C2-C3-N5-C6 -46°; C2-C3-C7-O8 -106°; C3-C7-C9-N10 -115° | 0.000
2: C1-C2-C3-N4 -176°; C2-C3-N4-H29 -60°; C2-C3-N5-C6 -54°; C2-C3-C7-O8 31°; C3-C7-C9-N10 -145°; hydrogen bond N11-H···O8 2.15 Å | 0.012
3: C1-C2-C3-N4 65°; C2-C3-N4-H29 31°; C2-C3-N5-C6 -167°; C2-C3-C7-O8 94°; C3-C7-C9-N10 -173° | 0.035
4: C1-C2-C3-N4 -53°; C2-C3-N4-H29 -152°; C2-C3-N5-C6 -166°; C2-C3-C7-O8 149°; C3-C7-C9-N10 -140° | 0.088
5: C1-C2-C3-N4 46°; C2-C3-N4-H29 44°; C2-C3-N5-C6 44°; C2-C3-C7-O8 4°; C3-C7-C9-N10 -137° | 0.291

**CC[C@@](N)(Nc1cnc(S(N)(=O)=O)cn1)c1nc(C(C)(C)C)ns1**

1: C1-C2-C3-N4 176°; C2-C3-N4-H30 53°; C2-C3-N5-C6 169°; C3-N5-C6-C7 -156°; N8-C9-S10-N11 62°; hydrogen bond N4-H···N15 2.26 Å | 0.000
2: C1-C2-C3-N4 -59°; C2-C3-N4-H30 -62°; C2-C3-N5-C6 -173°; C3-N5-C6-C7 169°; N8-C9-S10-N11 60°; hydrogen bond N4-H···N15 2.26 Å | 0.065
3: C1-C2-C3-N4 -64°; C2-C3-N4-H30 -49°; C2-C3-N5-C6 54°; C3-N5-C6-C7 -165°; N8-C9-S10-N11 -62° | 0.090
4: C1-C2-C3-N4 -59°; C2-C3-N4-H30 64°; C2-C3-N5-C6 78°; C3-N5-C6-C7 159°; N8-C9-S10-N11 -61° | 0.128
5: C1-C2-C3-N4 -67°; C2-C3-N4-H30 40°; C2-C3-N5-C6 50°; C3-N5-C6-C7 176°; N8-C9-S10-N11 -62° | 0.142

**CC[C@@](N)(O[C@@H](C)OC(F)(F)F)c1nn[nH]n1**

1: C1-C2-C3-N4 64°; C2-C3-N4-H23 22°; C2-C3-O5-C6 -176°; C3-O5-C6-C7 146°; O5-C6-O8-C9 139°; hydrogen bond N4-H···N14 2.20 Å | 0.000
2: C1-C2-C3-N4 59°; C2-C3-N4-H23 -166°; C2-C3-O5-C6 173°; C3-O5-C6-C7 153°; O5-C6-O8-C9 169° | 0.015
3: C1-C2-C3-N4 -58°; C2-C3-N4-H23 26°; C2-C3-O5-C6 -178°; C3-O5-C6-C7 146°; O5-C6-O8-C9 142° | 0.057
4: C1-C2-C3-N4 -169°; C2-C3-N4-H23 67°; C2-C3-O5-C6 172°; C3-O5-C6-C7 153°; O5-C6-O8-C9 171° | 0.071
5: C1-C2-C3-N4 64°; C2-C3-N4-H23 69°; C2-C3-O5-C6 -40°; C3-O5-C6-C7 174°; O5-C6-O8-C9 153° | 0.080

**CC[C@@](N)(c1cc(/C=N/O)cc(C(=O)CCl)c1)[N+](=O)[O-]**

1: C1-C2-C3-N4 55°; C2-C3-N4-H26 -52°; C2-C3-C5-C6 66°; C6-C7-C8-N9 -180°; C8-N9-O10-H30 180° | 0.000
2: C1-C2-C3-N4 58°; C2-C3-N4-H26 -63°; C2-C3-C5-C6 -13°; C6-C7-C8-N9 0°; C8-N9-O10-H30 -180° | 0.010
3: C1-C2-C3-N4 56°; C2-C3-N4-H26 -53°; C2-C3-C5-C6 67°; C6-C7-C8-N9 180°; C8-N9-O10-H30 180° | 0.021
4: C1-C2-C3-N4 -62°; C2-C3-N4-H26 -166°; C2-C3-C5-C6 64°; C6-C7-C8-N9 -3°; C8-N9-O10-H30 -179° | 0.038
5: C1-C2-C3-N4 56°; C2-C3-N4-H26 -171°; C2-C3-C5-C6 70°; C6-C7-C8-N9 -179°; C8-N9-O10-H30 180° | 0.048